Computed bond dissociation enthalpies of CC(C)(C)C1CCC(C=O)C1=O (gas phase, 298.15 K, ±0.5 kcal/mol):

bond: radicals formed; bond dissociation enthalpy (kcal/mol)
C-H: [CH2]C(C)(C)C1CCC(C=O)C1=O + hydrogen atom, [H]; 102.0
C-H: CC(C)(C)C1C[CH]C(C=O)C1=O + hydrogen atom, [H]; 100.0
C-H: CC(C)(C)C1[CH]CC(C=O)C1=O + hydrogen atom, [H]; 98.2
C-H: CC(C)(C)C1CCC([C]=O)C1=O + hydrogen atom, [H]; 91.0
C-H: CC(C)(C)[C]1CCC(C=O)C1=O + hydrogen atom, [H]; 87.4
C-H: CC(C)(C)C1CC[C](C=O)C1=O + hydrogen atom, [H]; 86.1
C-C: methyl radical, [CH3] + C[C](C)C1CCC(C=O)C1=O; 86.1
C-C: tert-butyl radical, C[C](C)C + O=CC1CC[CH]C1=O; 77.3
C-C: CC(C)(C)C1CC[CH]C1=O + formyl radical, [CH]=O; 75.0